Conformers (computed, gas phase, atoms numbered as in the SMILES, hydrogens last, machine-learned potential, ±0.4 kJ/mol)

CCN(C)[C@]12C[C@](Cl)(S(C)(=O)=O)CN[C@H]1CN[C@@H](P(C)C)O2:

| conformer | shape | energy above the lowest (kJ/mol) |
| --- | --- | --- |
| 1 | C1-C2-N3-C4 56°; C2-N3-C5-C6 154°; C6-C7-S9-C10 153°; N17-C18-P19-C20 78°; hydrogen bond N14-H···O11 2.18 Å | 0.00 |
| 2 | C1-C2-N3-C4 -72°; C2-N3-C5-C6 -75°; C6-C7-S9-C10 156°; N17-C18-P19-C20 179°; hydrogen bond N14-H···O11 2.19 Å | 0.32 |
| 3 | C1-C2-N3-C4 129°; C2-N3-C5-C6 170°; C6-C7-S9-C10 153°; N17-C18-P19-C20 -77°; hydrogen bond N14-H···O11 2.24 Å | 2.59 |
| 4 | C1-C2-N3-C4 -80°; C2-N3-C5-C6 -70°; C6-C7-S9-C10 -83°; N17-C18-P19-C20 -76°; N3 on C5 axial; O22 on C5 equatorial; Cl8 on C7 equatorial; S9 on C7 axial; C16 on C15 axial; N3 on C5 equatorial; C6 on C5 axial; N14 on C15 equatorial; P19 on C18 axial | 3.18 |
| 5 | C1-C2-N3-C4 50°; C2-N3-C5-C6 -67°; C6-C7-S9-C10 154°; N17-C18-P19-C20 -75°; hydrogen bond N14-H···O11 2.19 Å | 4.58 |

CCN(C)[C@]12C[C@](Cl)(S(C)(=O)=O)CN[C@@H]1CN[C@H](P(C)C)O2:

| conformer | shape | energy above the lowest (kJ/mol) |
| --- | --- | --- |
| 1 | C1-C2-N3-C4 81°; C2-N3-C5-C6 -60°; C6-C7-S9-C10 173°; N17-C18-P19-C20 176° | 0.00 |
| 2 | C1-C2-N3-C4 -72°; C2-N3-C5-C6 -77°; C6-C7-S9-C10 64°; N17-C18-P19-C20 177° | 5.73 |
| 3 | C1-C2-N3-C4 60°; C2-N3-C5-C6 154°; C6-C7-S9-C10 64°; N17-C18-P19-C20 56° | 11.33 |
| 4 | C1-C2-N3-C4 174°; C2-N3-C5-C6 -51°; C6-C7-S9-C10 173°; N17-C18-P19-C20 179° | 14.72 |
| 5 | C1-C2-N3-C4 61°; C2-N3-C5-C6 152°; C6-C7-S9-C10 -65°; N17-C18-P19-C20 58° | 18.83 |

CCN(C)[C@]12C[C@@](Cl)(S(C)(=O)=O)CN[C@H]1CN[C@@H](P(C)C)O2:

| conformer | shape | energy above the lowest (kJ/mol) |
| --- | --- | --- |
| 1 | C1-C2-N3-C4 80°; C2-N3-C5-C6 -54°; C6-C7-S9-C10 -173°; N17-C18-P19-C20 75° | 0.00 |
| 2 | C1-C2-N3-C4 72°; C2-N3-C5-C6 85°; C6-C7-S9-C10 -62°; N17-C18-P19-C20 -76° | 5.31 |
| 3 | C1-C2-N3-C4 -86°; C2-N3-C5-C6 62°; C6-C7-S9-C10 -60°; N17-C18-P19-C20 51° | 6.67 |
| 4 | C1-C2-N3-C4 168°; C2-N3-C5-C6 -44°; C6-C7-S9-C10 67°; N17-C18-P19-C20 -68° | 17.11 |
| 5 | C1-C2-N3-C4 86°; C2-N3-C5-C6 -172°; C6-C7-S9-C10 -177°; N17-C18-P19-C20 -56° | 20.82 |

CO[C@H](C=O)Cc1ccc(C)cc1:

| conformer | shape | energy above the lowest (kJ/mol) |
| --- | --- | --- |
| 1 | C1-O2-C3-C4 -77°; O2-C3-C4-O5 161°; O2-C3-C6-C7 -65°; C3-C6-C7-C8 -86° | 0.00 |
| 2 | C1-O2-C3-C4 -71°; O2-C3-C4-O5 157°; O2-C3-C6-C7 67°; C3-C6-C7-C8 -80° | 0.65 |
| 3 | C1-O2-C3-C4 -132°; O2-C3-C4-O5 -169°; O2-C3-C6-C7 -63°; C3-C6-C7-C8 -84° | 1.43 |
| 4 | C1-O2-C3-C4 -73°; O2-C3-C4-O5 -3°; O2-C3-C6-C7 -69°; C3-C6-C7-C8 -99° | 2.59 |
| 5 | C1-O2-C3-C4 -73°; O2-C3-C4-O5 121°; O2-C3-C6-C7 180°; C3-C6-C7-C8 -101° | 2.77 |

CC(=O)OC[C@H](C)C#N:

| conformer | shape | energy above the lowest (kJ/mol) |
| --- | --- | --- |
| 1 | C1-C2-O4-C5 -179°; C2-O4-C5-C6 79°; O4-C5-C6-C7 179° | 0.00 |
| 2 | C1-C2-O4-C5 -178°; C2-O4-C5-C6 -80°; O4-C5-C6-C7 -58° | 1.78 |
| 3 | C1-C2-O4-C5 179°; C2-O4-C5-C6 -177°; O4-C5-C6-C7 -176° | 2.83 |
| 4 | C1-C2-O4-C5 -179°; C2-O4-C5-C6 179°; O4-C5-C6-C7 61° | 3.38 |
| 5 | C1-C2-O4-C5 180°; C2-O4-C5-C6 178°; O4-C5-C6-C7 -63° | 3.44 |

C=C[C@H](OC(=O)CN)C(F)(F)F:

| conformer | shape | energy above the lowest (kJ/mol) |
| --- | --- | --- |
| 1 | C1-C2-C3-O4 -129°; C2-C3-O4-C5 131°; C3-O4-C5-O6 -1°; O4-C5-C7-N8 -179°; C5-C7-N8-H19 59° | 0.00 |
| 2 | C1-C2-C3-O4 -4°; C2-C3-O4-C5 125°; C3-O4-C5-O6 -1°; O4-C5-C7-N8 180°; C5-C7-N8-H19 -56° | 0.34 |
| 3 | C1-C2-C3-O4 -127°; C2-C3-O4-C5 132°; C3-O4-C5-O6 -3°; O4-C5-C7-N8 162°; C5-C7-N8-H19 157° | 5.23 |
| 4 | C1-C2-C3-O4 -116°; C2-C3-O4-C5 93°; C3-O4-C5-O6 2°; O4-C5-C7-N8 21°; C5-C7-N8-H19 61° | 5.42 |
| 5 | C1-C2-C3-O4 -3°; C2-C3-O4-C5 113°; C3-O4-C5-O6 -2°; O4-C5-C7-N8 -5°; C5-C7-N8-H19 -58° | 7.08 |